**Reaction energies, calculated (gas phase, 298.15 K, ±1.7 to 3 kJ/mol)**

reaction	type	ΔH (kJ/mol)	ΔG (kJ/mol)
N#Cc1ccc(C2C=N2)cc1 + O (water) -> NC(=O)c1ccc(C2C=N2)cc1	addition of water to the C≡N bond	-73	-26
N#Cc1ccc(C2C=N2)cc1 + O[N+](=O)[O-] (nitric acid) -> N#Cc1ccc(C2C=N2)c([N+](=O)[O-])c1 + O (water)	nitration of the aromatic ring with nitric acid	-104	-97
N#Cc1ccc(C2C=N2)cc1 + ClCl (chlorine) -> N#Cc1ccc(C2(Cl)C=N2)cc1 + Cl (hydrogen chloride)	chlorination of a saturated carbon	-122	-118
N#Cc1ccc(C2C=N2)cc1 + O[N+](=O)[O-] (nitric acid) -> N#Cc1ccc(C2C=N2)cc1[N+](=O)[O-] + O (water)	nitration of the aromatic ring with nitric acid	-98	-92
NCC1C=N1 + ClCl (chlorine) -> NCC1(Cl)C=N1 + Cl (hydrogen chloride)	chlorination of a saturated carbon	-135	-133
NCC1C=N1 + ClCl (chlorine) -> NC(Cl)C1C=N1 + Cl (hydrogen chloride)	chlorination of a saturated carbon	-145	-144
NCC1C=N1 + [H][H] (hydrogen) -> NCC1CN1	hydrogenation of the C=N bond	-147	-110
NCC1C=N1 + C (methane) -> CC1C=N1 + CN (methylamine)	exchange of groups with methane	22	13
Nc1ccc(C2C=N2)cc1 + ClCl (chlorine) -> Nc1ccc(C2C=N2)c(Cl)c1 + Cl (hydrogen chloride)	chlorination of the aromatic ring	-122	-119
Nc1ccc(C2C=N2)cc1 + O[N+](=O)[O-] (nitric acid) -> Nc1ccc(C2C=N2)cc1[N+](=O)[O-] + O (water)	nitration of the aromatic ring with nitric acid	-135	-128
Nc1ccc(C2C=N2)cc1 + [H][H] (hydrogen) -> Nc1ccc(C2CN2)cc1	hydrogenation of the C=N bond	-142	-104
Nc1ccc(C2C=N2)cc1 + O[N+](=O)[O-] (nitric acid) -> Nc1ccc(C2C=N2)c([N+](=O)[O-])c1 + O (water)	nitration of the aromatic ring with nitric acid	-118	-111